Bond dissociation enthalpies, calculated (isolated molecules, 298.15 K, from a machine-learned potential, ±2 kJ/mol):

CS(=O)(=O)c1cc(-c2cccs2)n[nH]1:

bond  radicals formed                                          bond dissociation enthalpy (kJ/mol)
C-S   methyl radical, [CH3] + O=[S](=O)c1cc(-c2cccs2)n[nH]1    306.6
C-S   C[S](=O)=O + [c]1cc(-c2cccs2)n[nH]1                      364.3
N-H   CS(=O)(=O)C1=CC(c2cccs2)=N[N]1 + hydrogen atom, [H]      411.8
C-H   [CH2]S(=O)(=O)c1cc(-c2cccs2)n[nH]1 + hydrogen atom, [H]  435.7
C-H   CS(=O)(=O)c1cc(-c2[c]ccs2)n[nH]1 + hydrogen atom, [H]    483.3
C-H   CS(=O)(=O)c1cc(-c2c[c]cs2)n[nH]1 + hydrogen atom, [H]    484.3
C-H   CS(=O)(=O)c1cc(-c2cc[c]s2)n[nH]1 + hydrogen atom, [H]    492.8
C-H   CS(=O)(=O)c1[c]c(-c2cccs2)n[nH]1 + hydrogen atom, [H]    509.0
C-C   CS(=O)(=O)c1c[c]n[nH]1 + [c]1cccs1                       542.4

COc1ncnc(F)n1:

bond  radicals formed                         bond dissociation enthalpy (kJ/mol)
C-O   methyl radical, [CH3] + [O]c1ncnc(F)n1  381.9
C-H   [CH2]Oc1ncnc(F)n1 + hydrogen atom, [H]  418.0
C-H   COc1n[c]nc(F)n1 + hydrogen atom, [H]    457.6
C-O   methoxy radical, C[O] + Fc1n[c]ncn1     464.6
C-F   COc1n[c]ncn1 + fluorine atom, [F]       542.1